A relaxed molecule, calculated positions (Å). Atoms in the order of the SMILES, hydrogens last

atom x y z
C1 -3.08 3.60 1.32
C2 -2.48 2.56 1.28
C3 -1.73 1.31 1.20
C4 -0.68 1.32 0.07
C5 -1.35 1.45 -1.29
N6 -0.33 1.57 -2.33
C7 0.18 0.08 0.15
C8 1.56 0.19 0.31
C9 2.37 -0.93 0.38
C10 1.80 -2.20 0.28
C11 2.67 -3.42 0.31
F12 3.78 -3.23 1.04
F13 2.03 -4.47 0.82
F14 3.07 -3.76 -0.92
C15 0.43 -2.33 0.11
C16 -0.37 -1.20 0.05
H17 -3.61 4.52 1.36
H18 -1.23 1.13 2.15
H19 -2.43 0.48 1.05
H20 -0.04 2.19 0.21
H21 -2.03 0.60 -1.44
H22 -1.95 2.35 -1.30
H23 0.18 0.70 -2.44
H24 -0.76 1.77 -3.22
H25 2.01 1.18 0.38
H26 3.44 -0.83 0.51
H27 -0.02 -3.31 0.04
H28 -1.44 -1.31 -0.09

Bonds of each atom but hydrogen, with their lengths:
C1: C2 1.20, H17 1.06
C2: C1 1.20, C3 1.46
C3: C2 1.46, C4 1.54, H18 1.09, H19 1.10
C4: C3 1.54, C5 1.52, C7 1.51, H20 1.09
C5: C4 1.52, N6 1.46, H21 1.10, H22 1.08
N6: C5 1.46, H23 1.01, H24 1.01
C7: C4 1.51, C8 1.39, C16 1.40
C8: C7 1.39, C9 1.38, H25 1.09
C9: C8 1.38, C10 1.40, H26 1.08
C10: C9 1.40, C11 1.50, C15 1.39
C11: C10 1.50, F12 1.34, F13 1.33, F14 1.34
F12: C11 1.34
F13: C11 1.33
F14: C11 1.34
C15: C10 1.39, C16 1.39, H27 1.08
C16: C7 1.40, C15 1.39, H28 1.08

Triple bond: C1#C2
Aromatic bonds: C7:C8, C7:C16, C8:C9, C9:C10, C10:C15, C15:C16

SMILES: C#CC[C@H](CN)c1ccc(C(F)(F)F)cc1